**Geometry (calculated, gas phase, Å, at the energy minimum)**

27
C11H7BrClF3N4
F 1.4713 -2.1026 1.7128
H -1.3784 3.7125 2.7568
C 2.4588 -2.2746 -1.0261
C -3.0078 2.6566 -0.5979
C 1.4017 -3.2498 1.0284
H -0.0259 4.1217 1.7111
H 0.5510 -2.3623 -2.1004
F 0.2327 -3.8054 1.3132
C -0.7419 -0.2919 -1.1306
H -3.8987 3.1245 -0.9970
Br -3.4187 0.7371 -2.6371
H 0.0007 2.5899 2.5901
C -0.6405 3.2982 2.0755
H 0.8313 -0.3211 0.2556
F 2.3785 -4.0305 1.4675
C -2.5125 1.4885 -1.1670
N 1.5107 -3.1325 -0.3801
C 0.9852 -2.0114 -1.1730
C -1.3634 0.9301 -0.6138
N -0.7807 1.5244 0.4398
C 0.3697 -0.8071 -0.5924
N -2.4238 3.2390 0.4396
H -1.2165 -0.7688 -1.9774
N 3.9139 -0.5722 0.3019
C 3.2662 -1.3352 -0.2764
C -1.3212 2.6385 0.9201
Cl 3.3583 -2.9956 -2.3431
SMILES: Cc1ncc(Br)c(/C=C/[C@@H]2[N@](C(F)(F)F)[C@]2(Cl)C#N)n1